Calculated positions (Å) and forces (eV/Å, ±0.009), distorted molecules. Atoms in the order of the SMILES, hydrogens last

N[C@@H](Cc1ccc(F)cc1)[C@@H]1CO1

Energy above the relaxed shape: 0.216 eV

{"atoms": ["N", "C", "C", "C", "C", "C", "C", "F", "C", "C", "C", "C", "O", "H", "H", "H", "H", "H", "H", "H", "H", "H", "H", "H", "H"],
 "positions": [[-0.916, 1.599, -0.884], [-1.339, 0.421, -0.15], [-0.337, 0.134, 0.957], [1.034, -0.224, 0.412], [2.033, 0.715, 0.367], [3.282, 0.406, -0.147], [3.5, -0.845, -0.631], [4.696, -1.151, -1.163], [2.508, -1.8, -0.604], [1.284, -1.493, -0.042], [-2.677, 0.74, 0.413], [-3.715, -0.305, 0.512], [-3.739, 0.669, -0.518], [-1.536, 1.801, -1.661], [-0.055, 1.434, -1.378], [-1.442, -0.455, -0.8], [-0.301, 1.014, 1.568], [-0.757, -0.681, 1.576], [1.831, 1.716, 0.782], [4.061, 1.167, -0.16], [2.738, -2.844, -0.994], [0.516, -2.241, -0.027], [-2.709, 1.584, 1.094], [-3.525, -1.3, 0.156], [-4.506, -0.201, 1.255]],
 "forces": [[0.165, 0.543, -0.704], [0.155, 0.055, -0.37], [-0.176, -0.873, -0.179], [-1.452, 0.45, 0.951], [0.138, 1.209, 0.486], [0.432, 1.416, 0.269], [0.285, -0.557, -0.443], [-0.058, -0.028, 0.062], [0.597, -2.266, -0.585], [0.235, -0.586, -0.684], [-0.353, -0.783, 0.352], [-0.093, 0.48, 0.426], [-0.382, 0.492, -0.455], [-0.48, -0.063, 0.337], [0.603, -0.196, 0.242], [-0.04, -0.133, 0.068], [0.249, 0.503, 0.419], [0.368, 0.233, -0.254], [0.221, -0.569, -0.359], [-0.113, -0.334, -0.072], [-0.367, 1.585, 0.542], [-0.261, -0.248, 0.099], [-0.072, 0.039, -0.022], [0.196, -0.325, 0.035], [0.201, -0.05, -0.159]]}

Bond to hydrogen, length, relaxed length, force on H away from its neighbour:
N1–H14 1.014 1.012 0.023
N1–H15 1.006 1.013 0.429
C2–H16 1.096 1.099 0.070
C3–H17 1.072 1.090 0.660
C3–H18 1.106 1.092 -0.453
C5–H19 1.102 1.081 -0.692
C6–H20 1.089 1.080 -0.313
C9–H21 1.138 1.079 -1.714
C10–H22 1.072 1.083 0.361
C11–H23 1.085 1.086 0.019
C12–H24 1.074 1.083 0.324
C12–H25 1.090 1.083 -0.259

Cc1ccc([C@@H]2C=CCC[C@H]2F)cc1

Energy above the relaxed shape: 0.466 eV

{"atoms": ["C", "C", "C", "C", "C", "C", "C", "C", "C", "C", "C", "F", "C", "C", "H", "H", "H", "H", "H", "H", "H", "H", "H", "H", "H", "H", "H", "H", "H"],
 "positions": [[-3.462, 2.865, -0.149], [-2.338, 1.901, 0.095], [-2.459, 0.932, 1.078], [-1.422, -0.009, 1.361], [-0.217, 0.126, 0.727], [0.884, -0.888, 1.017], [2.24, -0.304, 0.773], [3.085, -0.694, -0.181], [2.76, -1.691, -1.172], [1.268, -1.994, -1.24], [0.7, -2.111, 0.132], [1.323, -3.217, 0.76], [-0.088, 1.156, -0.212], [-1.08, 1.981, -0.585], [-4.439, 2.434, 0.069], [-3.285, 3.804, 0.43], [-3.425, 3.193, -1.171], [-3.418, 0.826, 1.6], [-1.571, -0.708, 2.132], [0.784, -1.214, 2.044], [2.571, 0.39, 1.506], [4.045, -0.256, -0.204], [3.266, -2.624, -0.966], [3.094, -1.382, -2.182], [0.726, -1.173, -1.687], [1.022, -2.896, -1.842], [-0.375, -2.375, 0.14], [0.858, 1.219, -0.793], [-0.978, 2.814, -1.271]],
 "forces": [[0.651, 0.76, 0.345], [0.755, -0.311, 0.207], [-0.13, -1.095, 0.177], [-1.227, 2.14, -0.492], [0.312, -0.302, -0.018], [0.193, 0.546, -1.201], [0.15, -0.492, 0.42], [-0.608, 0.705, 1.023], [-0.55, -1.063, -2.055], [-0.294, -0.219, -0.34], [-1.091, -1.264, 0.9], [0.071, 0.285, 0.002], [2.688, -1.15, -1.183], [-2.873, 1.433, 0.854], [0.155, 0.168, 0.078], [-0.378, -0.777, -0.124], [-0.235, 0.031, -0.633], [0.444, 0.096, -0.131], [-0.151, -0.927, 0.718], [0.031, -0.074, 0.252], [0.258, 0.682, 0.383], [0.953, 0.419, -0.049], [0.369, -0.25, 0.118], [-0.033, -0.099, 0.469], [-0.077, 0.414, -0.397], [0.34, 0.52, 0.484], [0.449, 0.139, -0.273], [-0.542, 0.009, 0.707], [0.368, -0.324, -0.238]]}

Bond to hydrogen, length, relaxed length, force on H away from its neighbour:
C1–H15 1.090 1.088 -0.190
C1–H16 1.117 1.091 -0.777
C1–H17 1.074 1.087 0.604
C3–H18 1.097 1.083 -0.460
C4–H19 1.051 1.084 1.164
C6–H20 1.082 1.093 0.259
C7–H21 1.062 1.082 0.790
C8–H22 1.055 1.083 1.042
C9–H23 1.081 1.092 0.411
C9–H24 1.108 1.091 -0.465
C10–H25 1.081 1.091 0.517
C10–H26 1.112 1.090 -0.759
C11–H27 1.107 1.090 -0.471
C13–H28 1.112 1.082 -0.830
C14–H29 1.084 1.083 -0.064

C=NCC(F)(F)F

Energy above the relaxed shape: 5.695 eV

{"atoms": ["C", "N", "C", "C", "F", "F", "F", "H", "H", "H", "H"],
 "positions": [[1.862, -0.216, 0.784], [0.435, 0.105, 0.983], [-0.125, 0.608, -0.021], [-1.454, -0.437, -0.433], [-1.105, -1.419, -0.741], [-2.006, 0.267, -1.475], [-2.313, -0.461, 0.547], [2.344, -0.879, 1.689], [2.22, -0.093, -0.218], [0.352, 0.574, -0.787], [-0.475, 1.494, 0.32]],
 "forces": [[-6.076, -1.105, 3.918], [11.405, -5.704, 7.004], [-10.056, -0.788, 1.523], [-2.712, 21.385, 5.319], [6.239, -19.044, -5.913], [-0.702, -0.336, -0.286], [-1.489, -0.198, 1.164], [-1.019, 2.114, -2.689], [0.696, 0.076, -0.286], [5.601, 0.482, -9.637], [-1.887, 3.119, -0.118]]}

Bond to hydrogen, length, relaxed length, force on H away from its neighbour:
C1–H8 1.221 1.084 -3.543
C1–H9 1.071 1.093 0.509
C3–H10 0.903 1.096 11.115
C3–H11 1.012 1.088 3.344

OCC(O)(O)F

Energy above the relaxed shape: 0.178 eV

{"atoms": ["O", "C", "C", "O", "O", "F", "H", "H", "H", "H", "H"],
 "positions": [[-0.899, -0.444, 1.499], [-0.936, 0.157, 0.221], [0.447, 0.118, -0.39], [0.423, 0.646, -1.641], [0.985, -1.142, -0.419], [1.263, 0.905, 0.429], [-0.465, 0.104, 2.041], [-1.607, -0.432, -0.396], [-1.284, 1.189, 0.256], [1.243, 0.402, -2.08], [0.792, -1.551, 0.431]],
 "forces": [[-2.441, -3.071, -3.181], [-0.083, -0.059, -0.039], [0.044, 0.005, -0.025], [-0.003, -0.009, 0.035], [0.003, 0.015, -0.024], [-0.016, -0.014, -0.011], [2.487, 3.136, 3.215], [0.008, 0.015, -0.01], [0.006, -0.001, 0.016], [-0.004, 0.0, 0.003], [0.0, -0.014, 0.02]]}

Bond to hydrogen, length, relaxed length, force on H away from its neighbour:
O1–H7 0.885 0.961 5.133
C2–H8 1.085 1.085 -0.007
C2–H9 1.090 1.090 -0.002
O4–H10 0.962 0.962 -0.005
O5–H11 0.963 0.963 0.024

CCCC(=O)[C@@H](O)S(C)(=O)=O

Energy above the relaxed shape: 0.376 eV

{"atoms": ["C", "C", "C", "C", "O", "C", "O", "S", "C", "O", "O", "H", "H", "H", "H", "H", "H", "H", "H", "H", "H", "H", "H"],
 "positions": [[-0.162, 2.896, 0.05], [-0.828, 2.256, 1.261], [-0.451, 0.788, 1.406], [-1.052, -0.082, 0.345], [-2.035, 0.204, -0.3], [-0.424, -1.454, 0.062], [-1.232, -2.192, -0.783], [1.192, -1.17, -0.734], [1.572, -2.757, -1.4], [0.986, -0.253, -1.817], [2.14, -0.863, 0.3], [0.923, 2.85, 0.134], [-0.445, 2.386, -0.87], [-0.45, 3.941, -0.044], [-1.911, 2.341, 1.182], [-0.529, 2.779, 2.17], [-0.809, 0.379, 2.357], [0.632, 0.646, 1.407], [-0.211, -1.992, 0.987], [-1.884, -1.557, -1.124], [1.637, -3.387, -0.684], [2.535, -2.636, -1.891], [0.8, -3.036, -2.109]],
 "forces": [[-0.012, -0.021, -0.001], [-0.005, 0.019, 0.007], [0.039, 0.012, 0.012], [-0.003, -0.021, -0.014], [-0.003, -0.006, -0.002], [-0.009, 0.028, 0.012], [-0.022, -0.011, -0.018], [0.002, 0.082, -0.14], [-0.438, 4.107, -4.721], [-0.011, 0.009, 0.026], [0.008, -0.022, 0.026], [0.015, -0.005, 0.003], [-0.001, 0.002, -0.002], [-0.004, 0.022, 0.001], [0.004, -0.004, 0.001], [-0.002, -0.012, -0.014], [-0.006, -0.004, 0.011], [-0.014, 0.002, -0.002], [-0.001, -0.009, 0.012], [0.013, -0.004, 0.005], [0.451, -4.309, 4.898], [-0.036, 0.064, -0.058], [0.035, 0.079, -0.042]]}

Bond to hydrogen, length, relaxed length, force on H away from its neighbour:
C1–H12 1.089 1.089 0.015
C1–H13 1.089 1.089 0.001
C1–H14 1.088 1.088 0.022
C2–H15 1.089 1.089 -0.004
C2–H16 1.091 1.091 -0.018
C3–H17 1.095 1.095 0.013
C3–H18 1.092 1.092 -0.014
C6–H19 1.091 1.091 0.014
O7–H20 0.972 0.972 -0.013
C9–H21 0.956 1.086 6.539
C9–H22 1.088 1.088 0.001
C9–H23 1.085 1.085 -0.018

O=[N+]([O-])OCOC(F)(F)F

Energy above the relaxed shape: 7.687 eV

{"atoms": ["O", "N", "O", "O", "C", "O", "C", "F", "F", "F", "H", "H"],
 "positions": [[0.505, 2.373, 1.869], [1.18, 1.516, 1.128], [1.974, 0.818, 1.408], [0.119, 1.368, -0.051], [0.537, -0.007, -0.48], [0.058, -1.273, 0.03], [-1.002, -1.212, -0.296], [-1.291, -1.779, -1.56], [-1.307, -2.307, 0.472], [-1.966, -0.357, 0.049], [0.134, 0.251, -1.745], [1.665, 0.169, -0.761]],
 "forces": [[3.39, -1.811, -1.875], [-12.154, 9.578, 2.709], [6.873, -5.567, 0.713], [2.869, -4.504, 0.88], [2.461, 5.122, -7.981], [21.903, 8.402, 3.103], [-20.915, -8.121, -3.247], [0.302, 2.359, 0.249], [-4.676, -3.275, 1.522], [1.369, 1.172, -1.119], [0.637, -1.709, 3.601], [-2.059, -1.645, 1.444]]}

Bond to hydrogen, length, relaxed length, force on H away from its neighbour:
C5–H11 1.352 1.086 -3.884
C5–H12 1.176 1.083 -2.567